# Bond strengths, calculated (isolated molecules, 298.15 K, ±0.5 kcal/mol)

## COCC#CCF

| bond | radicals formed | bond dissociation enthalpy (kcal/mol) |
| --- | --- | --- |
| C-C | [C]#CCOC + [CH2]F | 123.1 |
| C-C | [CH2]OC + [C]#CCF | 120.2 |
| C-F | [CH2]C#CCOC + fluorine atom, [F] | 98.1 |
| C-H | [CH2]OCC#CCF + hydrogen atom, [H] | 97.1 |
| C-H | COCC#C[CH]F + hydrogen atom, [H] | 88.8 |
| C-O | methyl radical, [CH3] + [O]CC#CCF | 85.2 |
| C-H | CO[CH]C#CCF + hydrogen atom, [H] | 83.2 |
| C-O | methoxy radical, C[O] + [CH2]C#CCF | 72.4 |

## CC(=O)CC(=O)C=CCC#N

| bond | radicals formed | bond dissociation enthalpy (kcal/mol) |
| --- | --- | --- |
| C-H | CC(=O)CC(=O)[C]=CCC#N + hydrogen atom, [H] | 113.0 |
| C-H | CC(=O)CC(=O)C=[C]CC#N + hydrogen atom, [H] | 110.4 |
| C-C | [CH2]C=CC(=O)CC(C)=O + [C]#N | 102.1 |
| C-C | CC(=O)C[C]=O + [CH]=CCC#N | 98.0 |
| C-H | [CH2]C(=O)CC(=O)C=CCC#N + hydrogen atom, [H] | 97.0 |
| C-H | CC(=O)[CH]C(=O)C=CCC#N + hydrogen atom, [H] | 94.1 |
| C-C | [CH]=CC(=O)CC(C)=O + [CH2]C#N | 93.7 |
| C-C | methyl radical, [CH3] + N#CCC=CC(=O)C[C]=O | 86.1 |
| C-H | CC(=O)CC(=O)C=C[CH]C#N + hydrogen atom, [H] | 80.6 |
| C-C | [CH2]C(C)=O + N#CCC=C[C]=O | 78.1 |
| C-C | acetyl radical, C[C]=O + [CH2]C(=O)C=CCC#N | 76.4 |

## COC(N)(C#N)CN

| bond | radicals formed | bond dissociation enthalpy (kcal/mol) |
| --- | --- | --- |
| C-C | CO[C](N)CN + [C]#N | 112.0 |
| N-H | COC([NH])(C#N)CN + hydrogen atom, [H] | 102.9 |
| N-H | COC(N)(C#N)C[NH] + hydrogen atom, [H] | 102.1 |
| C-H | [CH2]OC(N)(C#N)CN + hydrogen atom, [H] | 98.4 |
| C-H | COC(N)(C#N)[CH]N + hydrogen atom, [H] | 93.0 |
| C-N | [CH2]C(N)(C#N)OC + amino radical, [NH2] | 90.3 |
| C-O | methyl radical, [CH3] + N#CC(N)([O])CN | 83.8 |
| C-N | CO[C](C#N)CN + amino radical, [NH2] | 78.8 |
| C-O | methoxy radical, C[O] + N#C[C](N)CN | 72.6 |
| C-C | CO[C](N)C#N + [CH2]N | 71.5 |

## C=CC(OC=COC(F)(F)F)[N+](=O)[O-]

| bond | radicals formed | bond dissociation enthalpy (kcal/mol) |
| --- | --- | --- |
| C-F | C=CC(OC=CO[C](F)F)[N+](=O)[O-] + fluorine atom, [F] | 127.8 |
| C-H | C=CC(OC=[C]OC(F)(F)F)[N+](=O)[O-] + hydrogen atom, [H] | 113.7 |
| C-H | C=[C]C(OC=COC(F)(F)F)[N+](=O)[O-] + hydrogen atom, [H] | 112.6 |
| C-H | [CH]=CC(OC=COC(F)(F)F)[N+](=O)[O-] + hydrogen atom, [H] | 112.5 |
| C-H | C=CC(O[C]=COC(F)(F)F)[N+](=O)[O-] + hydrogen atom, [H] | 111.8 |
| C-O | [CH]=COC(C=C)[N+](=O)[O-] + [O]C(F)(F)F | 106.9 |
| C-O | C=CC([O])[N+](=O)[O-] + [CH]=COC(F)(F)F | 99.7 |
| C-C | vinyl radical, [CH]=C + O=[N+]([O-])[CH]OC=COC(F)(F)F | 96.8 |
| C-H | C=C[C](OC=COC(F)(F)F)[N+](=O)[O-] + hydrogen atom, [H] | 83.6 |
| C-O | C=CC(OC=C[O])[N+](=O)[O-] + F[C](F)F | 71.9 |
| C-N | C=C[CH]OC=COC(F)(F)F + O=[N+][O-] | 43.9 |
| C-O | C=C[CH][N+](=O)[O-] + [O]C=COC(F)(F)F | 43.3 |

## NS(=O)(=O)c1ncon1

| bond | radicals formed | bond dissociation enthalpy (kcal/mol) |
| --- | --- | --- |
| C-H | NS(=O)(=O)c1n[c]on1 + hydrogen atom, [H] | 120.0 |
| N-H | [NH]S(=O)(=O)c1ncon1 + hydrogen atom, [H] | 109.7 |
| C-S | N[S](=O)=O + [c]1ncon1 | 83.0 |
| N-S | amino radical, [NH2] + O=[S](=O)c1ncon1 | 81.4 |

## O=CC=CC=CC1CC1

| bond | radicals formed | bond dissociation enthalpy (kcal/mol) |
| --- | --- | --- |
| C-C | [CH]=CC=O + [CH]=CC1CC1 | 118.6 |
| C-H | O=C[C]=CC=CC1CC1 + hydrogen atom, [H] | 113.4 |
| C-C | [CH]=CC=CC=O + [CH]1CC1 | 111.9 |
| C-H | O=CC=CC=CC1[CH]C1 + hydrogen atom, [H] | 108.3 |
| C-H | O=CC=CC=[C]C1CC1 + hydrogen atom, [H] | 107.3 |
| C-H | O=CC=[C]C=CC1CC1 + hydrogen atom, [H] | 102.2 |
| C-C | formyl radical, [CH]=O + [CH]=CC=CC1CC1 | 100.1 |
| C-H | O=CC=C[C]=CC1CC1 + hydrogen atom, [H] | 99.1 |
| C-H | O=[C]C=CC=CC1CC1 + hydrogen atom, [H] | 90.3 |
| C-H | O=CC=CC=C[C]1CC1 + hydrogen atom, [H] | 88.9 |